## Computed geometry and vibrations (isolated molecules, Å, at the energy minimum)

### C#CCC(=O)N[C@H]1CC[C@H]2CCNC[C@@H]21, C12H18N2O

Frequencies (harmonic, cm-1): 22, 51, 58, 73, 106, 121, 184, 199, 242, 286, 315, 317, 346, 398, 433, 466, 481, 499, 508, 513, 566, 606, 631, 645, 665, 708, 777, 803, 849, 892, 901, 926, 948, 950, 970, 986, 1005, 1013, 1029, 1078, 1087, 1136, 1144, 1151, 1162, 1176, 1192, 1206, 1233, 1241, 1248, 1266, 1292, 1297, 1308, 1312, 1321, 1328, 1340, 1349, 1360, 1388, 1409, 1416, 1436, 1456, 1481, 1486, 1493, 1502, 1509, 1515, 1564, 1739, 2175, 2933, 2951, 2979, 3003, 3030, 3041, 3053, 3068, 3069, 3080, 3084, 3091, 3095, 3112, 3115, 3460, 3542, 3612
Zero-point energy: 757 kJ/mol
Entropy at 298.15 K (vibrations below 60 cm^-1 counted as 60): 501.9 J/(mol K)
Rotational constants (GHz): 1.074, 0.340, 0.298

33
C12H18N2O
H -1.6734 -1.0798 -1.3857
C -2.5707 -2.7283 -3.3399
H 1.7225 1.6001 -0.2459
H -0.2880 -0.7117 -4.3683
H -1.0552 -0.8735 2.6995
H -1.5581 0.7731 3.0495
H 3.6344 0.3272 2.6480
H 0.4890 -1.0580 0.5603
H -2.7029 0.8727 0.9532
C -1.2052 -0.4932 -3.8223
C -0.8585 0.4503 -0.1428
H 0.2943 1.6921 1.8084
H -0.8231 1.5204 -0.3534
N 2.8427 0.0622 0.7450
H 3.7339 0.2888 0.3265
C -1.1036 0.1375 2.2914
C 0.4615 0.0372 0.4940
H -2.3446 -0.8334 0.7749
C 1.4787 0.2098 2.7743
C -0.7956 0.3012 -2.5826
C -1.8947 0.1441 0.9586
H 2.7785 1.7522 2.0434
O -0.1634 1.3359 -2.7123
H -1.7845 0.1878 -4.4451
H -3.1151 -3.6208 -3.1545
C 1.7572 0.5061 -0.1299
H 1.9035 0.0774 -1.1207
C -1.9547 -1.7201 -3.5795
C 0.3014 0.5975 1.9010
H 1.4138 0.6718 3.7614
N -1.1793 -0.2029 -1.3933
C 2.7636 0.6511 2.0789
H 1.4959 -0.8747 2.9080

### C[C@H]1COc2n[nH]c(C=O)c21, C7H8N2O2

Frequencies (harmonic, cm-1): 80, 112, 138, 168, 228, 236, 293, 341, 396, 435, 513, 562, 625, 652, 657, 746, 787, 794, 909, 947, 999, 1005, 1051, 1080, 1129, 1145, 1177, 1204, 1249, 1307, 1315, 1341, 1386, 1408, 1418, 1476, 1496, 1503, 1505, 1511, 1550, 1643, 1739, 2973, 3033, 3038, 3045, 3115, 3121, 3143, 3675
Zero-point energy: 391 kJ/mol
Entropy at 298.15 K (vibrations below 60 cm^-1 counted as 60): 400.0 J/(mol K)
Rotational constants (GHz): 1.912, 0.936, 0.647

19
C7H8N2O2
H 2.9840 -0.8185 -0.0815
O 2.0038 0.5995 -1.2035
O -3.3447 1.7479 0.6460
N 0.1663 2.1256 -1.5513
N -1.0253 2.1347 -0.9103
C 0.0137 0.4220 -0.0325
C 0.7654 1.0902 -0.9952
H 1.2451 -0.3784 1.5113
H -0.2483 -2.3424 -0.2901
C -1.1698 1.1360 0.0059
H -2.4249 0.1573 1.4843
C 0.8504 -0.6802 0.5379
C 0.1887 -2.0435 0.6621
C 1.9984 -0.6787 -0.5144
H 1.8102 -1.4543 -1.2599
H 0.9138 -2.8004 0.9611
C -2.4000 0.9971 0.7729
H -0.6021 -2.0263 1.4107
H -1.7247 2.8126 -1.1537

### CS[C@H]1CNC(N)(N)S[C@H](S(N)(=O)=O)C1, C6H16N4O2S3

Frequencies (harmonic, cm-1): 42, 56, 67, 71, 92, 144, 163, 179, 196, 209, 223, 243, 262, 302, 315, 347, 352, 365, 385, 410, 411, 434, 446, 489, 513, 543, 562, 591, 602, 635, 669, 738, 744, 770, 803, 847, 876, 889, 914, 927, 963, 977, 984, 996, 1034, 1071, 1094, 1110, 1164, 1174, 1183, 1192, 1202, 1246, 1265, 1304, 1327, 1330, 1345, 1360, 1389, 1400, 1404, 1469, 1474, 1482, 1489, 1494, 1585, 1630, 1641, 3019, 3038, 3043, 3051, 3088, 3094, 3099, 3130, 3144, 3503, 3521, 3537, 3564, 3608, 3616, 3653
Zero-point energy: 660 kJ/mol
Entropy at 298.15 K (vibrations below 60 cm^-1 counted as 60): 550.1 J/(mol K)
Rotational constants (GHz): 0.477, 0.442, 0.274

31
C6H16N4O2S3
S 0.4705 1.6162 -1.0570
C -0.5052 2.1615 0.4276
H 0.9805 -0.1390 0.5133
N -1.2607 3.2667 -0.1252
H -0.6809 -4.2203 1.8262
H -2.9852 0.0220 0.5920
C 0.8772 -0.0792 -0.5707
H -1.8876 2.9567 -0.8544
O 2.8317 -1.7890 -0.7719
N 3.4644 0.5607 -0.4037
H 4.2681 0.0671 -0.0429
C -1.3789 -1.1614 -0.1702
H -1.6851 1.3169 1.8144
H -2.2284 0.6948 -0.8501
H -2.1231 -1.7957 -0.6583
H -0.4366 -0.8340 -2.0859
H 3.7076 1.3720 -0.9529
C -2.0274 0.1982 0.1040
S 2.4884 -0.4758 -1.2217
S -1.0137 -1.9210 1.4412
H -1.7905 3.7104 0.6148
C -0.8165 -3.6345 0.9202
H -1.7043 -3.9889 0.4004
C -0.1435 -1.0990 -1.0683
O 2.4862 -0.1555 -2.6145
H 0.3192 -2.0865 -1.1038
N -1.2039 1.0242 0.9766
H 0.8155 3.4751 1.1948
N 0.2489 2.7041 1.5200
H 0.0624 -3.7607 0.2917
H 0.8506 1.9939 1.9141

### CS[C@H]1CNC(N)(N)S[C@@H](S(N)(=O)=O)C1, C6H16N4O2S3

Frequencies (harmonic, cm-1): 41, 51, 78, 92, 130, 161, 172, 188, 212, 239, 242, 245, 273, 281, 305, 313, 341, 367, 386, 399, 428, 458, 471, 493, 520, 538, 586, 615, 639, 658, 740, 746, 781, 812, 827, 851, 863, 891, 912, 918, 964, 976, 984, 1029, 1062, 1105, 1134, 1141, 1154, 1180, 1189, 1209, 1239, 1243, 1255, 1282, 1330, 1346, 1365, 1375, 1391, 1398, 1411, 1475, 1486, 1493, 1494, 1556, 1609, 1625, 1644, 3045, 3054, 3064, 3074, 3078, 3107, 3121, 3135, 3146, 3390, 3472, 3489, 3520, 3573, 3591, 3602
Zero-point energy: 663 kJ/mol
Entropy at 298.15 K (vibrations below 60 cm^-1 counted as 60): 538.5 J/(mol K)
Rotational constants (GHz): 0.653, 0.347, 0.270

31
C6H16N4O2S3
N -2.9937 2.0784 -0.6064
S -1.6734 -0.5154 0.7381
H 2.4758 -3.2932 0.4143
H 3.6875 -1.9928 0.2875
S -1.9512 1.4115 -1.6519
C -0.1503 -0.7022 -1.6735
H 0.5107 -1.8087 0.0443
O -0.7840 2.2426 -1.6296
H 0.3017 1.6827 -0.1078
C 0.9344 -1.1149 -0.6817
H -0.3712 -1.5541 -2.3153
C -1.4878 -0.2457 -1.0305
H 3.8388 -3.4469 -0.7068
H -3.8672 1.5734 -0.5502
C -0.3687 0.6384 1.4722
H -1.7768 1.6317 2.5587
S 2.1864 -2.0377 -1.6195
C 1.5773 0.0720 0.0437
C 3.1335 -2.7496 -0.2613
H -0.4441 2.5272 2.2021
N 0.6618 1.0569 0.6020
H 0.2318 0.0923 -2.3168
H -0.4934 -0.5759 3.1165
O -2.6408 1.1707 -2.8776
H -2.5461 2.2214 0.3000
H 0.7733 0.4752 3.1295
H 2.2049 0.6096 -0.6673
H -2.2991 -0.8560 -1.4290
N 0.2158 -0.1369 2.5447
N -1.1043 1.8502 1.8335
H 2.2183 -0.3040 0.8381

### C#Cc1cc(O)c(C)c(C(=O)N(C)CO)n1, C11H12N2O3

Frequencies (harmonic, cm-1): 42, 61, 76, 88, 97, 122, 130, 160, 165, 190, 227, 274, 292, 317, 344, 385, 404, 418, 423, 437, 456, 501, 548, 577, 645, 648, 667, 671, 686, 715, 735, 775, 807, 860, 894, 967, 987, 1022, 1056, 1068, 1095, 1154, 1158, 1166, 1182, 1252, 1266, 1296, 1325, 1366, 1410, 1419, 1436, 1439, 1461, 1477, 1494, 1495, 1508, 1513, 1520, 1536, 1614, 1652, 1709, 2175, 3021, 3045, 3065, 3080, 3112, 3120, 3171, 3176, 3225, 3461, 3671, 3824
Zero-point energy: 574 kJ/mol
Entropy at 298.15 K (vibrations below 60 cm^-1 counted as 60): 529.7 J/(mol K)
Rotational constants (GHz): 0.659, 0.473, 0.299

28
C11H12N2O3
C 2.5218 -0.2172 -0.7103
N 0.1411 1.1204 -0.2305
H 0.4183 5.0371 -2.3723
H 3.0736 1.5210 -1.8439
H -1.6250 -0.4159 -1.2038
C 1.1054 1.6773 -0.9784
C 0.6188 4.0734 -1.9742
C -0.6788 -0.6047 1.2420
H -3.6072 -1.6959 1.5347
H -3.6769 0.0519 1.8396
C 0.3711 -0.0923 0.2831
C -3.0226 -0.8179 1.8078
C 1.7823 -2.1984 0.6357
C 1.5409 -0.8270 0.0772
H -3.3101 -0.6773 -0.7251
H 3.7377 -1.6679 -0.5362
N -1.9705 -0.5921 0.8310
H 0.8933 -2.5985 1.1087
H -2.5685 -0.9756 2.7792
C 0.8372 2.9797 -1.5159
C 2.3137 1.0468 -1.2422
O 3.7011 -0.8176 -0.9822
O -2.6934 1.2185 -0.5267
O -0.3240 -0.9809 2.3510
H -1.8391 1.6618 -0.4127
H 2.0904 -2.8885 -0.1541
H 2.5629 -2.1754 1.3989
C -2.3934 -0.1448 -0.4806